Computed enthalpies of homolysis of COC(=O)c1nc(Cc2ccccc2)co1 (isolated molecules, 298.15 K, machine-learned potential, ±0.6 kcal/mol)

bond: radicals formed; enthalpy of homolysis (kcal/mol)
C-H: COC(=O)c1nc(Cc2ccccc2)[c]o1 + hydrogen atom, [H]; 121.9
C-H: COC(=O)c1nc(Cc2cc[c]cc2)co1 + hydrogen atom, [H]; 113.0
C-H: COC(=O)c1nc(Cc2[c]cccc2)co1 + hydrogen atom, [H]; 112.8
C-H: COC(=O)c1nc(Cc2c[c]ccc2)co1 + hydrogen atom, [H]; 112.7
C-C: CO[C]=O + [c]1nc(Cc2ccccc2)co1; 108.6
C-O: methoxy radical, C[O] + O=[C]c1nc(Cc2ccccc2)co1; 101.2
C-C: COC(=O)c1n[c]co1 + benzyl radical, [CH2]c1ccccc1; 99.6
C-H: [CH2]OC(=O)c1nc(Cc2ccccc2)co1 + hydrogen atom, [H]; 99.4
C-C: [CH2]c1coc(C(=O)OC)n1 + phenyl radical, [c]1ccccc1; 93.0
C-O: methyl radical, [CH3] + [O]C(=O)c1nc(Cc2ccccc2)co1; 89.0
C-H: COC(=O)c1nc([CH]c2ccccc2)co1 + hydrogen atom, [H]; 82.3